## Conformers (computed, isolated molecules, atoms numbered as in the SMILES, hydrogens last, machine-learned potential, ±0.1 kcal/mol)

### CC[C@@H](NC(=O)O)C(=O)O

| conformer | shape | energy above the lowest (kcal/mol) |
| --- | --- | --- |
| 1 | C1-C2-C3-N4 64°; C2-C3-N4-C5 -151°; C3-N4-C5-O6 14°; N4-C5-O7-H18 -179°; C2-C3-C8-O9 -105° | 0.00 |
| 2 | C1-C2-C3-N4 64°; C2-C3-N4-C5 -165°; C3-N4-C5-O6 12°; N4-C5-O7-H18 -179°; C2-C3-C8-O9 67° | 1.10 |
| 3 | C1-C2-C3-N4 174°; C2-C3-N4-C5 -80°; C3-N4-C5-O6 -7°; N4-C5-O7-H18 179°; C2-C3-C8-O9 91° | 1.29 |
| 4 | C1-C2-C3-N4 59°; C2-C3-N4-C5 56°; C3-N4-C5-O6 11°; N4-C5-O7-H18 -176°; C2-C3-C8-O9 102°; hydrogen bond O10-H···O6 1.74 Å | 1.35 |
| 5 | C1-C2-C3-N4 -64°; C2-C3-N4-C5 -169°; C3-N4-C5-O6 -165°; N4-C5-O7-H18 179°; C2-C3-C8-O9 -113° | 2.00 |

### CC[C@@H](NC(C)C)C(=O)O

| conformer | shape | energy above the lowest (kcal/mol) |
| --- | --- | --- |
| 1 | C1-C2-C3-N4 70°; C2-C3-N4-C5 -136°; C3-N4-C5-C6 170°; C2-C3-C8-O9 70°; C3-C8-O10-H25 -5°; hydrogen bond O10-H···N4 1.90 Å | 0.00 |
| 2 | C1-C2-C3-N4 178°; C2-C3-N4-C5 -145°; C3-N4-C5-C6 -67°; C2-C3-C8-O9 82°; C3-C8-O10-H25 -9°; hydrogen bond O10-H···N4 1.93 Å | 0.32 |
| 3 | C1-C2-C3-N4 66°; C2-C3-N4-C5 -168°; C3-N4-C5-C6 79°; C2-C3-C8-O9 -99°; C3-C8-O10-H25 -177° | 0.41 |
| 4 | C1-C2-C3-N4 -59°; C2-C3-N4-C5 -148°; C3-N4-C5-C6 72°; C2-C3-C8-O9 70°; C3-C8-O10-H25 -2°; hydrogen bond O10-H···N4 1.89 Å | 0.67 |
| 5 | C1-C2-C3-N4 179°; C2-C3-N4-C5 -144°; C3-N4-C5-C6 -59°; C2-C3-C8-O9 82°; C3-C8-O10-H25 -9°; hydrogen bond O10-H···N4 1.92 Å | 1.76 |

### CC[C@@H](NC(F)F)C(=O)O

| conformer | shape | energy above the lowest (kcal/mol) |
| --- | --- | --- |
| 1 | C1-C2-C3-N4 -62°; C2-C3-N4-C5 -135°; C3-N4-C5-F6 66°; C2-C3-C8-O9 -110°; C3-C8-O10-H19 -179° | 0.00 |
| 2 | C1-C2-C3-N4 178°; C2-C3-N4-C5 -162°; C3-N4-C5-F6 67°; C2-C3-C8-O9 97°; C3-C8-O10-H19 179° | 1.66 |
| 3 | C1-C2-C3-N4 -62°; C2-C3-N4-C5 -166°; C3-N4-C5-F6 68°; C2-C3-C8-O9 -113°; C3-C8-O10-H19 -179° | 1.88 |
| 4 | C1-C2-C3-N4 63°; C2-C3-N4-C5 -173°; C3-N4-C5-F6 58°; C2-C3-C8-O9 -114°; C3-C8-O10-H19 -180° | 2.53 |
| 5 | C1-C2-C3-N4 176°; C2-C3-N4-C5 -174°; C3-N4-C5-F6 67°; C2-C3-C8-O9 -87°; C3-C8-O10-H19 -178° | 2.76 |

### CC[C@@H](NC1CC1)C(=O)O

| conformer | shape | energy above the lowest (kcal/mol) |
| --- | --- | --- |
| 1 | C1-C2-C3-N4 -61°; C2-C3-N4-C5 -168°; C3-N4-C5-C6 155°; C2-C3-C8-O9 -107°; C3-C8-O10-H23 -178° | 0.00 |
| 2 | C1-C2-C3-N4 71°; C2-C3-N4-C5 -142°; C3-N4-C5-C6 -85°; C2-C3-C8-O9 73°; C3-C8-O10-H23 -5°; hydrogen bond O10-H···N4 1.91 Å | 0.51 |
| 3 | C1-C2-C3-N4 179°; C2-C3-N4-C5 -179°; C3-N4-C5-C6 154°; C2-C3-C8-O9 104°; C3-C8-O10-H23 179° | 0.88 |
| 4 | C1-C2-C3-N4 -57°; C2-C3-N4-C5 -51°; C3-N4-C5-C6 -83°; C2-C3-C8-O9 -102°; C3-C8-O10-H23 -177° | 1.43 |
| 5 | C1-C2-C3-N4 179°; C2-C3-N4-C5 -64°; C3-N4-C5-C6 -83°; C2-C3-C8-O9 -71°; C3-C8-O10-H23 -179° | 2.10 |

### CC[C@@H](NF)C(=O)O

| conformer | shape | energy above the lowest (kcal/mol) |
| --- | --- | --- |
| 1 | C1-C2-C3-N4 178°; C2-C3-N4-F5 -179°; C2-C3-C6-O7 -75°; C3-C6-O8-H16 -179° | 0.00 |
| 2 | C1-C2-C3-N4 54°; C2-C3-N4-F5 61°; C2-C3-C6-O7 -149°; C3-C6-O8-H16 177° | 0.84 |
| 3 | C1-C2-C3-N4 174°; C2-C3-N4-F5 177°; C2-C3-C6-O7 101°; C3-C6-O8-H16 180° | 0.93 |
| 4 | C1-C2-C3-N4 60°; C2-C3-N4-F5 71°; C2-C3-C6-O7 12°; C3-C6-O8-H16 180° | 1.09 |
| 5 | C1-C2-C3-N4 -63°; C2-C3-N4-F5 -82°; C2-C3-C6-O7 -137°; C3-C6-O8-H16 178° | 1.30 |

### CC[C@@H](Nc1ccc(F)cc1)C(=O)O

| conformer | shape | energy above the lowest (kcal/mol) |
| --- | --- | --- |
| 1 | C1-C2-C3-N4 -64°; C2-C3-N4-C5 -94°; C3-N4-C5-C6 21°; C2-C3-C12-O13 -123°; C3-C12-O14-H26 180°; hydrogen bond N4-H···O13 2.15 Å | 0.00 |
| 2 | C1-C2-C3-N4 65°; C2-C3-N4-C5 -177°; C3-N4-C5-C6 21°; C2-C3-C12-O13 -87°; C3-C12-O14-H26 -177° | 0.62 |
| 3 | C1-C2-C3-N4 69°; C2-C3-N4-C5 -149°; C3-N4-C5-C6 -31°; C2-C3-C12-O13 74°; C3-C12-O14-H26 -4° | 0.90 |
| 4 | C1-C2-C3-N4 65°; C2-C3-N4-C5 179°; C3-N4-C5-C6 -162°; C2-C3-C12-O13 96°; C3-C12-O14-H26 179° | 0.94 |